Calculated positions (bohr) and forces (hartree/bohr, ±0.00018), a distorted molecule. Atoms in the order of the SMILES, hydrogens last

# C=C/C=C(\C=O)c1ccccc1

Energy above the relaxed shape: 0.2342 hartree

22
positions, forces
C 4.515 -5.838 -1.137 0.0287 -0.1176 -0.1210
C 2.789 -4.500 -2.079 -0.0788 -0.0031 -0.1412
C 1.657 -2.416 -1.088 0.1055 -0.0348 0.0742
C -0.128 -0.940 -1.187 -0.1551 -0.0210 -0.1721
C -1.746 -1.561 -3.786 0.1013 -0.0249 0.1035
O -3.285 -0.186 -4.351 -0.1094 0.0747 -0.0609
C -0.823 1.029 0.209 -0.0193 0.1357 0.1255
C 1.187 2.521 1.391 -0.1958 0.0436 0.0683
C 0.364 4.759 3.298 0.0477 -0.0768 -0.0852
C -2.099 5.173 3.605 -0.0671 -0.0240 -0.0266
C -4.282 3.845 2.400 0.1609 -0.0647 -0.0283
C -3.529 1.731 0.945 -0.0018 -0.0311 -0.0416
H 5.545 -5.714 0.289 0.0745 0.0274 0.1390
H 5.413 -7.491 -2.323 -0.0268 0.0319 0.0179
H 2.062 -4.980 -4.158 0.0202 -0.0002 0.0467
H 2.483 -1.823 0.536 0.0521 0.0016 0.0614
H -1.014 -3.154 -4.778 0.0001 -0.0193 -0.0175
H 2.842 2.506 0.682 0.1219 -0.0054 -0.0413
H 1.930 6.003 3.684 -0.0055 0.0028 0.0149
H -2.826 6.617 4.650 -0.0041 0.0456 0.0340
H -6.107 4.042 2.723 -0.0784 0.0217 0.0203
H -4.992 0.360 -0.099 0.0291 0.0378 0.0298